# Bond dissociation enthalpy by substituent, calculated (gas phase, 298.15 K, machine-learned potential, ±2 kJ/mol)

{"substituent": "cyclopropyl", "molecule": "O=C(Cc1ccccc1)NCC1CC1", "product": "O=C(Cc1ccccc1)[N]CC1CC1 + [H]", "bond_dissociation_enthalpy_kj_per_mol": 448}
{"substituent": "tert-butyl", "molecule": "CC(C)(C)CNC(=O)Cc1ccccc1", "product": "CC(C)(C)C[N]C(=O)Cc1ccccc1 + [H]", "bond_dissociation_enthalpy_kj_per_mol": 452}
{"substituent": "isopropyl", "molecule": "CC(C)CNC(=O)Cc1ccccc1", "product": "CC(C)C[N]C(=O)Cc1ccccc1 + [H]", "bond_dissociation_enthalpy_kj_per_mol": 451}
{"substituent": "ethyl", "molecule": "CCCNC(=O)Cc1ccccc1", "product": "CCC[N]C(=O)Cc1ccccc1 + [H]", "bond_dissociation_enthalpy_kj_per_mol": 456}
{"substituent": "cyano", "molecule": "N#CCNC(=O)Cc1ccccc1", "product": "N#CC[N]C(=O)Cc1ccccc1 + [H]", "bond_dissociation_enthalpy_kj_per_mol": 457}
{"substituent": "nitro", "molecule": "O=C(Cc1ccccc1)NC[N+](=O)[O-]", "product": "O=C(Cc1ccccc1)[N]C[N+](=O)[O-] + [H]", "bond_dissociation_enthalpy_kj_per_mol": 468}
{"substituent": "methylsulfonyl", "molecule": "CS(=O)(=O)CNC(=O)Cc1ccccc1", "product": "CS(=O)(=O)C[N]C(=O)Cc1ccccc1 + [H]", "bond_dissociation_enthalpy_kj_per_mol": 464}
{"substituent": "formyl", "molecule": "O=CCNC(=O)Cc1ccccc1", "product": "O=CC[N]C(=O)Cc1ccccc1 + [H]", "bond_dissociation_enthalpy_kj_per_mol": 465}
{"substituent": "methoxy", "molecule": "COCNC(=O)Cc1ccccc1", "product": "COC[N]C(=O)Cc1ccccc1 + [H]", "bond_dissociation_enthalpy_kj_per_mol": 456}
{"substituent": "acetoxy", "molecule": "CC(=O)OCNC(=O)Cc1ccccc1", "product": "CC(=O)OC[N]C(=O)Cc1ccccc1 + [H]", "bond_dissociation_enthalpy_kj_per_mol": 463}
{"substituent": "acetamido", "molecule": "CC(=O)NCNC(=O)Cc1ccccc1", "product": "CC(=O)NC[N]C(=O)Cc1ccccc1 + [H]", "bond_dissociation_enthalpy_kj_per_mol": 458}
{"substituent": "vinyl", "molecule": "C=CCNC(=O)Cc1ccccc1", "product": "C=CC[N]C(=O)Cc1ccccc1 + [H]", "bond_dissociation_enthalpy_kj_per_mol": 454}
{"substituent": "carboxy", "molecule": "O=C(O)CNC(=O)Cc1ccccc1", "product": "O=C(O)C[N]C(=O)Cc1ccccc1 + [H]", "bond_dissociation_enthalpy_kj_per_mol": 466}
{"substituent": "methylthio", "molecule": "CSCNC(=O)Cc1ccccc1", "product": "CSC[N]C(=O)Cc1ccccc1 + [H]", "bond_dissociation_enthalpy_kj_per_mol": 448}
{"substituent": "amino", "molecule": "NCNC(=O)Cc1ccccc1", "product": "NC[N]C(=O)Cc1ccccc1 + [H]", "bond_dissociation_enthalpy_kj_per_mol": 457}
{"substituent": "phenyl", "molecule": "O=C(Cc1ccccc1)NCc1ccccc1", "product": "O=C(Cc1ccccc1)[N]Cc1ccccc1 + [H]", "bond_dissociation_enthalpy_kj_per_mol": 447}
{"substituent": "methoxycarbonyl", "molecule": "COC(=O)CNC(=O)Cc1ccccc1", "product": "COC(=O)C[N]C(=O)Cc1ccccc1 + [H]", "bond_dissociation_enthalpy_kj_per_mol": 459}
{"substituent": "benzyl", "molecule": "O=C(Cc1ccccc1)NCCc1ccccc1", "product": "O=C(Cc1ccccc1)[N]CCc1ccccc1 + [H]", "bond_dissociation_enthalpy_kj_per_mol": 458}
{"substituent": "acetyl", "molecule": "CC(=O)CNC(=O)Cc1ccccc1", "product": "CC(=O)C[N]C(=O)Cc1ccccc1 + [H]", "bond_dissociation_enthalpy_kj_per_mol": 459}
{"substituent": "mercapto", "molecule": "O=C(Cc1ccccc1)NCS", "product": "O=C(Cc1ccccc1)[N]CS + [H]", "bond_dissociation_enthalpy_kj_per_mol": 455}